# Dissociation curves of O=C(O)/C=C/S and CC(N)=O, H···O (computed, isolated molecules, molecules kept rigid in the shapes that they have in contact, zero with the same shapes far apart, machine-learned potential, ±0.004 eV)

| distance (Å) | energy (eV) |
| --- | --- |
| 1.24 | -0.178 |
| 1.44 | -0.727 |
| 1.64 | -0.840 |
| 1.84 | -0.784 |
| 2.04 | -0.672 |
| 2.34 | -0.501 |
| 2.64 | -0.364 |
| 3.14 | -0.217 |
| 3.64 | -0.135 |
| 4.64 | -0.061 |
| 5.64 | -0.032 |
| 7.64 | -0.013 |